Reaction enthalpies from bond strengths (calculated, gas phase, 298.15 K, bond dissociation enthalpies in kJ/mol, from a machine-learned potential, ±2 kJ/mol):

CC(C)(C)C1CCCCC1C=O + methane, C → CC1CCCCC1C(C)(C)C + formaldehyde, C=O: ΔH 51.3 kJ/mol
  broken: C-C in CC(C)(C)C1CCCCC1C=O 334.5, C-H in methane, C 438.0
  formed: C-C in CC1CCCCC1C(C)(C)C 352.7, C-H in formaldehyde, C=O 368.5

CC(C)(C)C1CCCCC1S(C)(=O)=O + bromine, BrBr → CS(=O)(=O)C1CCCCC1Br + CC(C)(C)Br: ΔH -69.8 kJ/mol
  broken: C-C in CC(C)(C)C1CCCCC1S(C)(=O)=O 327.9, Br-Br in bromine, BrBr 192.5
  formed: C-Br in CS(=O)(=O)C1CCCCC1Br 292.9, C-Br in CC(C)(C)Br 297.3